## Bonds broken and formed (computed, gas phase, 298.15 K, bond dissociation enthalpies in kJ/mol, from a machine-learned potential, ±2 kJ/mol)

C=CCOCC=CC(=C)C + Br -> C=C(C)Br + C=CCOCC=C; broken C-C in C=CCOCC=CC(=C)C 478.5, Br-H in Br 364.7; formed C-Br in C=C(C)Br 330.6, C-H in C=CCOCC=C 465.5; ΔH 843.2 - 796.1 = 47.1 kJ/mol